## Bond dissociation enthalpy by substituent, computed (isolated molecules, 298.15 K, ±0.5 kcal/mol)

| substituent | molecule | product | bond dissociation enthalpy (kcal/mol) |
| --- | --- | --- | --- |
| chloro | CC(=O)Nc1ccccc1Cl | CC(=O)Nc1ccc[c]c1Cl + [H] | 114.2 |
| fluoro | CC(=O)Nc1ccccc1F | CC(=O)Nc1ccc[c]c1F + [H] | 115.2 |
| H | CC(=O)Nc1ccccc1 | CC(=O)Nc1c[c]ccc1 + [H] | 112.6 |
| carbamoyl | CC(=O)Nc1ccccc1C(N)=O | CC(=O)Nc1ccc[c]c1C(N)=O + [H] | 109.8 |
| methylthio | CSc1ccccc1NC(C)=O | CSc1[c]cccc1NC(C)=O + [H] | 113.1 |
| trifluoromethyl | CC(=O)Nc1ccccc1C(F)(F)F | CC(=O)Nc1ccc[c]c1C(F)(F)F + [H] | 111.3 |
| ethyl | CCc1ccccc1NC(C)=O | CCc1[c]cccc1NC(C)=O + [H] | 112.1 |
| bromo | CC(=O)Nc1ccccc1Br | CC(=O)Nc1ccc[c]c1Br + [H] | 113.7 |
| benzyl | CC(=O)Nc1ccccc1Cc1ccccc1 | CC(=O)Nc1ccc[c]c1Cc1ccccc1 + [H] | 112.5 |
| formyl | CC(=O)Nc1ccccc1C=O | CC(=O)Nc1ccc[c]c1C=O + [H] | 113.2 |
| carboxy | CC(=O)Nc1ccccc1C(=O)O | CC(=O)Nc1ccc[c]c1C(=O)O + [H] | 113.3 |
| nitro | CC(=O)Nc1ccccc1[N+](=O)[O-] | CC(=O)Nc1ccc[c]c1[N+](=O)[O-] + [H] | 114.5 |
| aminomethyl | CC(=O)Nc1ccccc1CN | CC(=O)Nc1ccc[c]c1CN + [H] | 112.4 |
| tert-butyl | CC(=O)Nc1ccccc1C(C)(C)C | CC(=O)Nc1ccc[c]c1C(C)(C)C + [H] | 109.9 |
| ethynyl | C#Cc1ccccc1NC(C)=O | C#Cc1[c]cccc1NC(C)=O + [H] | 113.9 |
| phenyl | CC(=O)Nc1ccccc1-c1ccccc1 | CC(=O)Nc1ccc[c]c1-c1ccccc1 + [H] | 113.1 |
| hydroxymethyl | CC(=O)Nc1ccccc1CO | CC(=O)Nc1ccc[c]c1CO + [H] | 112.5 |
| cyano | CC(=O)Nc1ccccc1C#N | CC(=O)Nc1ccc[c]c1C#N + [H] | 114.4 |
| cyclopropyl | CC(=O)Nc1ccccc1C1CC1 | CC(=O)Nc1ccc[c]c1C1CC1 + [H] | 112.6 |
| vinyl | C=Cc1ccccc1NC(C)=O | C=Cc1[c]cccc1NC(C)=O + [H] | 112.7 |
| methoxy | COc1ccccc1NC(C)=O | COc1[c]cccc1NC(C)=O + [H] | 112.6 |
| hydroxy | CC(=O)Nc1ccccc1O | CC(=O)Nc1ccc[c]c1O + [H] | 114.8 |
| acetamido | CC(=O)Nc1ccccc1NC(C)=O | CC(=O)Nc1[c]cccc1NC(C)=O + [H] | 113.4 |
| methylsulfonyl | CC(=O)Nc1ccccc1S(C)(=O)=O | CC(=O)Nc1ccc[c]c1S(C)(=O)=O + [H] | 114.5 |
| mercapto | CC(=O)Nc1ccccc1S | CC(=O)Nc1ccc[c]c1S + [H] | 113.2 |
| methyl | CC(=O)Nc1ccccc1C | CC(=O)Nc1ccc[c]c1C + [H] | 112.5 |
| methoxycarbonyl | COC(=O)c1ccccc1NC(C)=O | COC(=O)c1[c]cccc1NC(C)=O + [H] | 113.1 |
| dimethylamino | CC(=O)Nc1ccccc1N(C)C | CC(=O)Nc1ccc[c]c1N(C)C + [H] | 112.2 |
| acetyl | CC(=O)Nc1ccccc1C(C)=O | CC(=O)Nc1ccc[c]c1C(C)=O + [H] | 111.0 |
| amino | CC(=O)Nc1ccccc1N | CC(=O)Nc1ccc[c]c1N + [H] | 113.1 |
| isopropyl | CC(=O)Nc1ccccc1C(C)C | CC(=O)Nc1ccc[c]c1C(C)C + [H] | 111.2 |
| acetoxy | CC(=O)Nc1ccccc1OC(C)=O | CC(=O)Nc1ccc[c]c1OC(C)=O + [H] | 113.8 |